**Proton affinities, computed (isolated molecules, 298.15 K, machine-learned potential, ±2 kJ/mol)**

**COCOC(=O)NCN(C)C**

ion formed	atom	proton affinity (kJ/mol)
COCOC(=O)NC[NH+](C)C	N	975.4

**NC(=O)C1CCCCC1C=O**

ion formed	atom	proton affinity (kJ/mol)
NC(=[OH+])C1CCCCC1C=O	O	920.3

**SC=CC=NCl**

ion formed	atom	proton affinity (kJ/mol)
SC=CC=[NH+]Cl	N	883.2